Bond lengths and angles (calculated, gas phase, atoms numbered as in the SMILES, hydrogens last):

c1ncc(O[C@@]23CCSC[C@H]2O3)[nH]1:

| bond | length (Å) |
| --- | --- |
| C1:N2 | 1.310 |
| N2:C3 | 1.380 |
| C3:C4 | 1.363 |
| C4-O5 | 1.360 |
| O5-C6 | 1.410 |
| C6-C7 | 1.496 |
| C7-C8 | 1.559 |
| C8-S9 | 1.857 |
| S9-C10 | 1.861 |
| C10-C11 | 1.495 |
| C11-O12 | 1.470 |
| C4:N13 | 1.372 |
| N13:C1 | 1.362 |
| C11-C6 | 1.441 |
| O12-C6 | 1.418 |

| angle | value (degrees) |
| --- | --- |
| N2-C1-N13 | 112.0 |
| C1-N2-C3 | 105.6 |
| N2-C3-C4 | 109.5 |
| C3-C4-O5 | 131.7 |
| C3-C4-N13 | 106.6 |
| O5-C4-N13 | 121.6 |
| C4-O5-C6 | 111.8 |
| O5-C6-C7 | 111.1 |
| O5-C6-C11 | 115.5 |
| O5-C6-O12 | 110.3 |
| C7-C6-C11 | 112.5 |
| C7-C6-O12 | 135.2 |
| C11-C6-O12 | 61.9 |
| C6-C7-C8 | 100.2 |

c1ncc(O[C@@H]2CNc3ncnnc32)cn1:

| bond | length (Å) |
| --- | --- |
| C1:N2 | 1.337 |
| N2:C3 | 1.326 |
| C3:C4 | 1.393 |
| C4-O5 | 1.363 |
| O5-C6 | 1.425 |
| C6-C7 | 1.538 |
| C7-N8 | 1.464 |
| N8-C9 | 1.352 |
| C9:N10 | 1.314 |
| N10:C11 | 1.352 |
| C11:N12 | 1.323 |
| N12:N13 | 1.358 |
| N13:C14 | 1.302 |
| C4:C15 | 1.388 |
| C15:N16 | 1.339 |
| N16:C1 | 1.327 |
| C14-C6 | 1.508 |
| C14:C9 | 1.415 |

| angle | value (degrees) |
| --- | --- |
| N2-C1-N16 | 126.7 |
| C1-N2-C3 | 116.0 |
| N2-C3-C4 | 122.1 |
| C3-C4-O5 | 116.2 |
| C3-C4-C15 | 117.3 |
| O5-C4-C15 | 126.5 |
| C4-O5-C6 | 118.0 |
| O5-C6-C7 | 106.5 |
| O5-C6-C14 | 111.6 |
| C7-C6-C14 | 101.5 |
| C6-C7-N8 | 104.3 |
| C7-N8-C9 | 109.9 |
| N8-C9-N10 | 127.7 |
| N8-C9-C14 | 110.2 |

c1ncc(OC[C@@H]2C[C@@H]3CNCS[C@@]34OCC[C@H]24)[nH]1:

| bond | length (Å) |
| --- | --- |
| C1:N2 | 1.304 |
| N2:C3 | 1.386 |
| C3:C4 | 1.367 |
| C4-O5 | 1.344 |
| O5-C6 | 1.429 |
| C6-C7 | 1.510 |
| C7-C8 | 1.567 |
| C8-C9 | 1.551 |
| C9-C10 | 1.528 |
| C10-N11 | 1.456 |
| N11-C12 | 1.436 |
| C12-S13 | 1.830 |
| S13-C14 | 1.847 |
| C14-O15 | 1.401 |
| O15-C16 | 1.456 |
| C16-C17 | 1.558 |
| C17-C18 | 1.518 |
| C4:N19 | 1.367 |
| N19:C1 | 1.369 |
| C18-C7 | 1.531 |
| C14-C9 | 1.522 |
| C18-C14 | 1.513 |

| angle | value (degrees) |
| --- | --- |
| N2-C1-N19 | 111.8 |
| C1-N2-C3 | 105.8 |
| N2-C3-C4 | 109.3 |
| C3-C4-O5 | 135.2 |
| C3-C4-N19 | 106.5 |
| O5-C4-N19 | 118.3 |
| C4-O5-C6 | 113.2 |
| O5-C6-C7 | 107.3 |
| C6-C7-C8 | 112.4 |
| C6-C7-C18 | 116.9 |
| C8-C7-C18 | 101.9 |
| C7-C8-C9 | 107.6 |
| C8-C9-C10 | 116.0 |
| C8-C9-C14 | 100.7 |

c1ncc(OC[C@@H]2CCC[C@@H]3CNC[C@@H]3O2)cn1:

| bond | length (Å) |
| --- | --- |
| C1:N2 | 1.338 |
| N2:C3 | 1.326 |
| C3:C4 | 1.396 |
| C4-O5 | 1.353 |
| O5-C6 | 1.421 |
| C6-C7 | 1.516 |
| C7-C8 | 1.517 |
| C8-C9 | 1.524 |
| C9-C10 | 1.529 |
| C10-C11 | 1.522 |
| C11-C12 | 1.539 |
| C12-N13 | 1.463 |
| N13-C14 | 1.459 |
| C14-C15 | 1.536 |
| C15-O16 | 1.416 |
| C4:C17 | 1.389 |
| C17:N18 | 1.339 |
| N18:C1 | 1.326 |
| O16-C7 | 1.419 |
| C15-C11 | 1.552 |

| angle | value (degrees) |
| --- | --- |
| N2-C1-N18 | 126.6 |
| C1-N2-C3 | 116.2 |
| N2-C3-C4 | 122.2 |
| C3-C4-O5 | 117.2 |
| C3-C4-C17 | 116.8 |
| O5-C4-C17 | 126.0 |
| C4-O5-C6 | 116.6 |
| O5-C6-C7 | 107.9 |
| C6-C7-C8 | 112.2 |
| C6-C7-O16 | 104.5 |
| C8-C7-O16 | 112.1 |
| C7-C8-C9 | 114.2 |
| C8-C9-C10 | 113.9 |
| C9-C10-C11 | 114.9 |

c1ncc(OC[C@@H]2CCC[C@H]3CNC[C@@H]3O2)cn1:

| bond | length (Å) |
| --- | --- |
| C1:N2 | 1.326 |
| N2:C3 | 1.339 |
| C3:C4 | 1.389 |
| C4-O5 | 1.352 |
| O5-C6 | 1.421 |
| C6-C7 | 1.516 |
| C7-C8 | 1.527 |
| C8-C9 | 1.531 |
| C9-C10 | 1.535 |
| C10-C11 | 1.522 |
| C11-C12 | 1.528 |
| C12-N13 | 1.464 |
| N13-C14 | 1.470 |
| C14-C15 | 1.542 |
| C15-O16 | 1.420 |
| C4:C17 | 1.396 |
| C17:N18 | 1.325 |
| N18:C1 | 1.338 |
| O16-C7 | 1.416 |
| C15-C11 | 1.533 |

| angle | value (degrees) |
| --- | --- |
| N2-C1-N18 | 126.6 |
| C1-N2-C3 | 116.8 |
| N2-C3-C4 | 121.3 |
| C3-C4-O5 | 126.1 |
| C3-C4-C17 | 116.9 |
| O5-C4-C17 | 117.0 |
| C4-O5-C6 | 116.8 |
| O5-C6-C7 | 107.5 |
| C6-C7-C8 | 111.9 |
| C6-C7-O16 | 103.8 |
| C8-C7-O16 | 115.4 |
| C7-C8-C9 | 114.3 |
| C8-C9-C10 | 115.2 |
| C9-C10-C11 | 113.8 |

c1ncc(OC[C@@H]2CCC[C@H]3CNC[C@H]3O2)cn1:

| bond | length (Å) |
| --- | --- |
| C1:N2 | 1.338 |
| N2:C3 | 1.325 |
| C3:C4 | 1.396 |
| C4-O5 | 1.353 |
| O5-C6 | 1.423 |
| C6-C7 | 1.516 |
| C7-C8 | 1.520 |
| C8-C9 | 1.526 |
| C9-C10 | 1.530 |
| C10-C11 | 1.525 |
| C11-C12 | 1.548 |
| C12-N13 | 1.464 |
| N13-C14 | 1.460 |
| C14-C15 | 1.529 |
| C15-O16 | 1.426 |
| C4:C17 | 1.389 |
| C17:N18 | 1.339 |
| N18:C1 | 1.326 |
| O16-C7 | 1.423 |
| C15-C11 | 1.559 |

| angle | value (degrees) |
| --- | --- |
| N2-C1-N18 | 126.6 |
| C1-N2-C3 | 116.2 |
| N2-C3-C4 | 122.2 |
| C3-C4-O5 | 117.1 |
| C3-C4-C17 | 116.8 |
| O5-C4-C17 | 126.1 |
| C4-O5-C6 | 116.7 |
| O5-C6-C7 | 108.9 |
| C6-C7-C8 | 112.6 |
| C6-C7-O16 | 109.9 |
| C8-C7-O16 | 114.2 |
| C7-C8-C9 | 113.3 |
| C8-C9-C10 | 114.0 |
| C9-C10-C11 | 114.0 |